Conformers of Oc1cccc(COc2ccccc2)c1 (calculated, isolated molecules, atoms numbered as in the SMILES, hydrogens last, from a machine-learned potential, ±0.1 kcal/mol)

conformer: shape | energy above the lowest (kcal/mol)
- 1: H16-O1-C2-C3 -180°; C5-C6-C7-O8 157°; C6-C7-O8-C9 -75°; C7-O8-C9-C10 -175° | 0.00
- 2: H16-O1-C2-C3 1°; C5-C6-C7-O8 -27°; C6-C7-O8-C9 -73°; C7-O8-C9-C10 2° | 0.41
- 3: H16-O1-C2-C3 -1°; C5-C6-C7-O8 154°; C6-C7-O8-C9 -74°; C7-O8-C9-C10 2° | 0.47
- 4: H16-O1-C2-C3 -179°; C5-C6-C7-O8 -25°; C6-C7-O8-C9 -74°; C7-O8-C9-C10 3° | 0.67
- 5: H16-O1-C2-C3 179°; C5-C6-C7-O8 -165°; C6-C7-O8-C9 180°; C7-O8-C9-C10 0° | 0.78